Bond lengths and angles, computed (gas phase, atoms numbered as in the SMILES, hydrogens last)

COC(=O)CC(O)(OC)OC:

bond: length (Å)
C1-O2: 1.435
O2-C3: 1.331
C3=O4: 1.212
C3-C5: 1.503
C5-C6: 1.530
C6-O7: 1.390
C6-O8: 1.388
O8-C9: 1.423
C6-O10: 1.392
O10-C11: 1.419

angle: value (degrees)
C1-O2-C3: 114.7
O2-C3-O4: 123.2
O2-C3-C5: 112.4
O4-C3-C5: 124.4
C3-C5-C6: 111.4
C5-C6-O7: 112.2
C5-C6-O8: 104.9
C5-C6-O10: 111.2
O7-C6-O8: 112.8
O7-C6-O10: 108.3
O8-C6-O10: 107.5
C6-O8-C9: 114.5
C6-O10-C11: 116.0

O=C(CCCl)/N=C\Oc1ccccc1:

bond: length (Å)
O1=C2: 1.210
C2-C3: 1.510
C3-C4: 1.512
C4-Cl5: 1.787
C2-N6: 1.396
N6=C7: 1.258
C7-O8: 1.352
O8-C9: 1.394
C9:C10: 1.385
C10:C11: 1.389
C11:C12: 1.392
C12:C13: 1.390
C13:C14: 1.392
C14:C9: 1.386

angle: value (degrees)
O1-C2-C3: 123.0
O1-C2-N6: 122.4
C3-C2-N6: 114.2
C2-C3-C4: 110.5
C3-C4-Cl5: 110.0
C2-N6-C7: 128.6
N6-C7-O8: 130.6
C7-O8-C9: 119.5
O8-C9-C10: 119.0
O8-C9-C14: 119.1
C10-C9-C14: 121.9
C9-C10-C11: 118.7
C10-C11-C12: 120.4
C11-C12-C13: 120.0